# Computed reaction thermochemistry (gas phase, 298.15 K, from a machine-learned potential, ±3 kJ/mol)

| reaction | ΔH (kJ/mol) | Gibbs energy of reaction (kJ/mol) | log10 K |
| --- | --- | --- | --- |
| CC(=NO)C(N)=O = CC(C#N)=NO + O (water) | 98.0 | 51.4 | -9.0 |
| CC#N (acetonitrile) + CC=NO = CC(C#N)=NO + C (methane) | -0.3 | 3.5 | -0.6 |
| CC(C)(CCl)C(CCO)=NO + Cl (hydrogen chloride) = CC(C)(C)C(CCO)=NO + ClCl (chlorine) | 122.5 | 118.6 | -20.8 |
| CC(C)(C)C(CCO)NO = CC(C)(C)C(CCO)=NO + [H][H] (hydrogen) | 53.4 | 15.8 | -2.8 |
| CC(C)(C)C(CCc1cccc([N+](=O)[O-])c1)=NO + O (water) = CC(C)(C)C(CCc1ccccc1)=NO + O[N+](=O)[O-] (nitric acid) | 130.9 | 123.5 | -21.6 |
| CC(C)C (isobutane) + CC(CCc1ccccc1)=NO = CC(C)(C)C(CCc1ccccc1)=NO + C (methane) | -10.9 | 1.3 | -0.2 |
| CC(=NO)S(C)(=O)=O + CC(C)(C)C (neopentane) = CC(C)(C)CC(=NO)S(C)(=O)=O + C (methane) | -4.5 | 5.3 | -0.9 |
| CC (ethane) + CC(C)CC(=NO)S(C)(=O)=O = CC(C)(C)CC(=NO)S(C)(=O)=O + C (methane) | -16.3 | -8.4 | 1.5 |
| C=O (formaldehyde) + CC(CC(C)(C)C)=NO = CC(C)(C)CC(C=O)=NO + C (methane) | -45.4 | -37.6 | 6.6 |
| COC(O)C(CC(C)(C)C)=NO = CC(C)(C)CC(C=O)=NO + CO (methanol) | 29.4 | -24.6 | 4.3 |
| C#N (hydrogen cyanide) + CCC(CC(C)(C)C)=NO = CC(C)(C)CC(CC#N)=NO + C (methane) | -36.7 | -34.4 | 6.0 |
| CC(C)(C)CC(CC#N)NO = CC(C)(C)CC(CC#N)=NO + [H][H] (hydrogen) | 55.2 | 20.1 | -3.5 |